Conformers (calculated, gas phase, atoms numbered as in the SMILES, hydrogens last, machine-learned potential, ±0.4 kJ/mol)

CC(=O)[C@H]1C[C@@H](NC(=O)Nc2cccnn2)[C@]1(C(F)F)C(F)(F)F:

| conformer | shape | relative energy (kJ/mol) |
| --- | --- | --- |
| 1 | C1-C2-C4-C5 176°; C5-C6-N7-C8 -148°; C6-N7-C8-O9 -1°; N7-C8-N10-C11 1°; C8-N10-C11-C12 178°; hydrogen bond N7-H···N16 1.91 Å | 0.00 |
| 2 | C1-C2-C4-C5 46°; C5-C6-N7-C8 -145°; C6-N7-C8-O9 8°; N7-C8-N10-C11 6°; C8-N10-C11-C12 173°; hydrogen bond N7-H···N16 1.90 Å | 0.01 |
| 3 | C1-C2-C4-C5 50°; C5-C6-N7-C8 -149°; C6-N7-C8-O9 14°; N7-C8-N10-C11 -177°; C8-N10-C11-C12 -3° | 6.63 |
| 4 | C1-C2-C4-C5 172°; C5-C6-N7-C8 -133°; C6-N7-C8-O9 -4°; N7-C8-N10-C11 179°; C8-N10-C11-C12 5° | 8.27 |
| 5 | C1-C2-C4-C5 49°; C5-C6-N7-C8 -83°; C6-N7-C8-O9 4°; N7-C8-N10-C11 -175°; C8-N10-C11-C12 -10° | 10.78 |

CC(=O)[C@](C)(CO)S(=O)(=O)c1ccnnc1C(=O)Oc1nnon1:

| conformer | shape | relative energy (kJ/mol) |
| --- | --- | --- |
| 1 | C1-C2-C4-C5 151°; C2-C4-C6-O7 168°; C4-C6-O7-H33 62°; C2-C4-S8-O9 53°; C4-S8-C11-C12 -85°; hydrogen bond O7-H···O10 2.15 Å | 0.00 |
| 2 | C1-C2-C4-C5 -14°; C2-C4-C6-O7 63°; C4-C6-O7-H33 -175°; C2-C4-S8-O9 -49°; C4-S8-C11-C12 -82° | 4.57 |
| 3 | C1-C2-C4-C5 -69°; C2-C4-C6-O7 173°; C4-C6-O7-H33 -153°; C2-C4-S8-O9 -76°; C4-S8-C11-C12 -91° | 9.68 |
| 4 | C1-C2-C4-C5 -20°; C2-C4-C6-O7 162°; C4-C6-O7-H33 175°; C2-C4-S8-O9 -178°; C4-S8-C11-C12 -82° | 11.87 |
| 5 | C1-C2-C4-C5 -70°; C2-C4-C6-O7 171°; C4-C6-O7-H33 -150°; C2-C4-S8-O9 -75°; C4-S8-C11-C12 -85° | 12.74 |

CC(C)(C)c1ccc(B(O)O)cc1:

| conformer | shape | relative energy (kJ/mol) |
| --- | --- | --- |
| 1 | C1-C2-C5-C6 1°; C7-C8-B9-O10 -176°; C8-B9-O10-H25 -179°; C8-B9-O11-H26 1° | 0.00 |
| 2 | C1-C2-C5-C6 1°; C7-C8-B9-O10 -179°; C8-B9-O10-H25 180°; C8-B9-O11-H26 180° | 9.15 |
| 3 | C1-C2-C5-C6 0°; C7-C8-B9-O10 -154°; C8-B9-O10-H25 5°; C8-B9-O11-H26 5° | 10.33 |

C=C(C#N)CO/C=C/Cl:

| conformer | shape | relative energy (kJ/mol) |
| --- | --- | --- |
| 1 | C1-C2-C5-O6 0°; C2-C5-O6-C7 180°; C5-O6-C7-C8 0° | 0.00 |
| 2 | C1-C2-C5-O6 -8°; C2-C5-O6-C7 -81°; C5-O6-C7-C8 6° | 2.19 |
| 3 | C1-C2-C5-O6 -119°; C2-C5-O6-C7 -177°; C5-O6-C7-C8 -1° | 4.02 |
| 4 | C1-C2-C5-O6 1°; C2-C5-O6-C7 -171°; C5-O6-C7-C8 -152° | 7.09 |